# Geometry, calculated (gas phase, Å, at the energy minimum)

23
C8H12O3
H -1.7582 -0.9696 2.5119
C 2.4883 -0.9524 1.2913
H -1.9496 0.7825 -2.7526
C -0.7335 -0.1963 -1.4024
H 3.3668 -1.2849 1.8198
C -0.5185 -0.0761 1.0407
H 2.3006 -2.7939 0.2683
C -1.2132 0.9137 -1.9661
H -1.6198 -1.8994 0.9887
H -1.0957 -1.1585 -1.7431
O -0.6937 1.0511 1.4593
H 1.0239 0.4712 -0.3491
H -0.1752 2.2955 0.1214
O 0.8161 -1.5895 -0.3347
H -0.5716 2.8157 -2.6158
H -0.2809 -1.8888 2.1223
H -1.8254 2.8563 -1.3949
C 1.9162 -1.7982 0.4339
O 0.1280 2.5951 -0.7479
C -1.0912 -1.2842 1.7161
C 0.2497 -0.2894 -0.2684
C -0.8943 2.3527 -1.6818
H 2.1311 0.0475 1.4830

Structure: C=CO[C@@H](/C=C\CO)C(C)=O

15
C4H6N4O
C -0.5216 -0.1547 1.4260
N 1.2781 1.1106 0.2459
O -1.4524 -0.9375 1.3484
H -0.8098 -1.1899 -2.5768
H 0.6843 1.0653 2.5274
C -0.9742 -1.1083 -1.5085
N 0.0242 -0.1781 -1.0115
C 0.2596 0.2603 0.2349
H -0.8562 -2.0719 -1.0242
N -0.0865 0.4226 2.5625
H -1.9696 -0.7317 -1.2979
H 2.4426 1.7535 -1.4343
H -0.5570 0.2154 3.4229
N 0.9046 0.3907 -1.8579
C 1.6339 1.1537 -1.0570

Structure: Cn1ncnc1C(N)=O